**Calculated geometry (isolated molecules, Å, at the energy minimum)**

28
C10H12N2O4
H 0.6155 -2.5365 3.3916
H 0.5065 1.6080 0.4189
C -1.0872 -1.6194 0.0498
C -1.1139 -2.7289 2.1553
C 0.1559 -2.2640 2.4549
H 1.4973 3.8766 -3.2143
C 0.2765 1.1956 -0.5681
O 2.2472 -0.1972 -0.4026
H 0.2797 4.9743 -3.1535
O 1.8710 1.8902 -2.2061
C -1.7520 -2.4238 0.9625
C 0.8432 2.1347 -1.6054
H 1.8011 -1.0890 1.7301
N -1.8081 -3.5788 3.1299
H -1.5634 -1.3819 -0.8930
H -0.8444 3.0490 -2.4173
C 0.1882 -1.1260 0.3266
H -0.2910 3.7942 -0.9306
C 0.0560 3.3895 -1.8847
O -1.2230 -3.8449 4.1692
H -2.7365 -2.8175 0.7660
C 0.8063 -1.4562 1.5301
N 0.8548 4.3588 -2.5993
H 2.6289 0.3958 -1.0607
C 0.8621 -0.2136 -0.6644
H 0.6733 -0.5990 -1.6733
H -0.8124 1.1772 -0.6552
O -2.9316 -3.9673 2.8437
SMILES: NCC(=O)C[C@@H](O)c1ccc([N+](=O)[O-])cc1

21
C6H11NO3
O -1.5152 0.9776 -1.3044
C -0.8737 -0.0063 1.4529
O -1.6708 1.1652 1.4686
H 0.5391 2.0293 0.5022
H -1.1854 -0.6155 2.3036
C -0.8675 -0.0266 -1.0778
H -0.2317 -1.5355 -2.4214
N 1.0528 1.1559 0.5158
H -0.4549 -1.7107 0.1986
H 0.1548 0.1326 -2.9334
H 0.6930 0.8584 2.6078
C 0.1253 -0.5568 -2.0935
H 2.2416 0.0236 -1.7335
H 1.1816 -0.5672 1.6762
C -1.0952 -0.8311 0.1803
C 0.5907 0.3500 1.6449
H -2.1374 -1.1546 0.1556
O 1.8010 -1.7169 -0.8312
H 2.0284 1.3934 0.6356
C 1.5030 -0.7557 -1.4991
H -1.8794 1.3908 0.5522
SMILES: NC[C@@H](O)CC(=O)CC=O